**Bond dissociation enthalpy by substituent (computed, isolated molecules, 298.15 K, ±2 kJ/mol)**

substituent	molecule	product	bond dissociation enthalpy (kJ/mol)
ethynyl	C#CCSC[N+](=O)[O-]	C#C[CH2] + O=[N+]([O-])C[S]	268
mercapto	O=[N+]([O-])CSCS	O=[N+]([O-])C[S] + [CH2]S	293
amino	NCSC[N+](=O)[O-]	[CH2]N + O=[N+]([O-])C[S]	298
acetamido	CC(=O)NCSC[N+](=O)[O-]	[CH2]NC(C)=O + O=[N+]([O-])C[S]	300
chloro	O=[N+]([O-])CSCCl	O=[N+]([O-])C[S] + [CH2]Cl	305
nitro	O=[N+]([O-])CSC[N+](=O)[O-]	[CH2][N+](=O)[O-] + O=[N+]([O-])C[S]	306
hydroxy	O=[N+]([O-])CSCO	O=[N+]([O-])C[S] + [CH2]O	314
acetoxy	CC(=O)OCSC[N+](=O)[O-]	[CH2]OC(C)=O + O=[N+]([O-])C[S]	316
ethyl	CCCSC[N+](=O)[O-]	[CH2]CC + O=[N+]([O-])C[S]	319
fluoro	O=[N+]([O-])CSCF	O=[N+]([O-])C[S] + [CH2]F	320
benzyl	O=[N+]([O-])CSCCc1ccccc1	O=[N+]([O-])C[S] + [CH2]Cc1ccccc1	327
methylsulfonyl	CS(=O)(=O)CSC[N+](=O)[O-]	[CH2]S(C)(=O)=O + O=[N+]([O-])C[S]	328

substituent	molecule	product	bond dissociation enthalpy (kJ/mol)
vinyl	C=CC1CCN(C(F)(F)F)C1	C=C[C]1CCN(C(F)(F)F)C1 + [H]	346
phenyl	FC(F)(F)N1CCC(c2ccccc2)C1	FC(F)(F)N1CC[C](c2ccccc2)C1 + [H]	353
formyl	O=CC1CCN(C(F)(F)F)C1	O=C[C]1CCN(C(F)(F)F)C1 + [H]	362
acetyl	CC(=O)C1CCN(C(F)(F)F)C1	CC(=O)[C]1CCN(C(F)(F)F)C1 + [H]	367
cyano	N#CC1CCN(C(F)(F)F)C1	N#C[C]1CCN(C(F)(F)F)C1 + [H]	373
methoxycarbonyl	COC(=O)C1CCN(C(F)(F)F)C1	COC(=O)[C]1CCN(C(F)(F)F)C1 + [H]	376
amino	NC1CCN(C(F)(F)F)C1	N[C]1CCN(C(F)(F)F)C1 + [H]	381
carbamoyl	NC(=O)C1CCN(C(F)(F)F)C1	NC(=O)[C]1CCN(C(F)(F)F)C1 + [H]	385
mercapto	FC(F)(F)N1CCC(S)C1	FC(F)(F)N1CC[C](S)C1 + [H]	385
cyclopropyl	FC(F)(F)N1CCC(C2CC2)C1	FC(F)(F)N1CC[C](C2CC2)C1 + [H]	393
hydroxymethyl	OCC1CCN(C(F)(F)F)C1	OC[C]1CCN(C(F)(F)F)C1 + [H]	410
trifluoromethyl	FC(F)(F)C1CCN(C(F)(F)F)C1	FC(F)(F)[C]1CCN(C(F)(F)F)C1 + [H]	413

substituent	molecule	product	bond dissociation enthalpy (kJ/mol)
tert-butyl	CC(C)(C)c1c[nH]c2cc(S(C)(=O)=O)ccc12	CC(C)(C)c1c[nH]c2[c]c(S(C)(=O)=O)ccc12 + [H]	482
cyclopropyl	CS(=O)(=O)c1ccc2c(C3CC3)c[nH]c2c1	CS(=O)(=O)c1[c]c2[nH]cc(C3CC3)c2cc1 + [H]	483
ethyl	CCc1c[nH]c2cc(S(C)(=O)=O)ccc12	CCc1c[nH]c2[c]c(S(C)(=O)=O)ccc12 + [H]	483
amino	CS(=O)(=O)c1ccc2c(N)c[nH]c2c1	CS(=O)(=O)c1[c]c2[nH]cc(N)c2cc1 + [H]	483
hydroxy	CS(=O)(=O)c1ccc2c(O)c[nH]c2c1	CS(=O)(=O)c1[c]c2[nH]cc(O)c2cc1 + [H]	484
acetamido	CC(=O)Nc1c[nH]c2cc(S(C)(=O)=O)ccc12	CC(=O)Nc1c[nH]c2[c]c(S(C)(=O)=O)ccc12 + [H]	484
bromo	CS(=O)(=O)c1ccc2c(Br)c[nH]c2c1	CS(=O)(=O)c1[c]c2[nH]cc(Br)c2cc1 + [H]	484
ethynyl	C#Cc1c[nH]c2cc(S(C)(=O)=O)ccc12	C#Cc1c[nH]c2[c]c(S(C)(=O)=O)ccc12 + [H]	484
methoxycarbonyl	COC(=O)c1c[nH]c2cc(S(C)(=O)=O)ccc12	COC(=O)c1c[nH]c2[c]c(S(C)(=O)=O)ccc12 + [H]	484
chloro	CS(=O)(=O)c1ccc2c(Cl)c[nH]c2c1	CS(=O)(=O)c1[c]c2[nH]cc(Cl)c2cc1 + [H]	484
carboxy	CS(=O)(=O)c1ccc2c(C(=O)O)c[nH]c2c1	CS(=O)(=O)c1[c]c2[nH]cc(C(=O)O)c2cc1 + [H]	485
nitro	CS(=O)(=O)c1ccc2c([N+](=O)[O-])c[nH]c2c1	CS(=O)(=O)c1[c]c2[nH]cc([N+](=O)[O-])c2cc1 + [H]	486